Calculated bond strengths (gas phase, 298.15 K, ±1.8 kJ/mol):

**C=CCC#CCBr**

bond: radicals formed | bond dissociation enthalpy (kJ/mol)
C-Br: [CH2]C#CCC=C + bromine atom, [Br] | 240
C-H: C=C[CH]C#CCBr + hydrogen atom, [H] | 330
C-H: C=CCC#C[CH]Br + hydrogen atom, [H] | 369
C-C: vinyl radical, [CH]=C + [CH2]C#CCBr | 372
C-H: C=[C]CC#CCBr + hydrogen atom, [H] | 457
C-C: allyl radical, [CH2]C=C + [C]#CCBr | 466
C-H: [CH]=CCC#CCBr + hydrogen atom, [H] | 469
C-C: [C]#CCC=C + [CH2]Br | 511

**COCOC1(C)C(F)CNCC1(F)[Si](C)(C)CB(O)OB(O)O**

C-O: COC[O] + C[C]1C(F)CNCC1(F)[Si](C)(C)CB(O)OB(O)O | 347
C-O: methyl radical, [CH3] + CC1(OC[O])C(F)CNCC1(F)[Si](C)(C)CB(O)OB(O)O | 357
C-C: COCO[C]1C(F)CNCC1(F)[Si](C)(C)CB(O)OB(O)O + methyl radical, [CH3] | 367
C-Si: COCOC1(C)[C](F)CNCC1F + C[Si](C)CB(O)OB(O)O | 374
C-O: [CH2]OC + CC1([O])C(F)CNCC1(F)[Si](C)(C)CB(O)OB(O)O | 381
C-O: methoxy radical, C[O] + [CH2]OC1(C)C(F)CNCC1(F)[Si](C)(C)CB(O)OB(O)O | 383
C-Si: COCOC1(C)C(F)CNCC1(F)[Si](C)C + [CH2]B(O)OB(O)O | 399
C-Si: COCOC1(C)C(F)CNCC1(F)[Si](C)CB(O)OB(O)O + methyl radical, [CH3] | 404
C-H: COCOC1(C)C(F)CN[CH]C1(F)[Si](C)(C)CB(O)OB(O)O + hydrogen atom, [H] | 410
C-H: COCOC1(C)C(F)[CH]NCC1(F)[Si](C)(C)CB(O)OB(O)O + hydrogen atom, [H] | 413
C-H: CO[CH]OC1(C)C(F)CNCC1(F)[Si](C)(C)CB(O)OB(O)O + hydrogen atom, [H] | 417
C-H: [CH2]OCOC1(C)C(F)CNCC1(F)[Si](C)(C)CB(O)OB(O)O + hydrogen atom, [H] | 421
N-H: COCOC1(C)C(F)C[N]CC1(F)[Si](C)(C)CB(O)OB(O)O + hydrogen atom, [H] | 426
C-H: COCOC1(C)[C](F)CNCC1(F)[Si](C)(C)CB(O)OB(O)O + hydrogen atom, [H] | 428
C-H: COCOC1(C)C(F)CNCC1(F)[Si](C)(C)[CH]B(O)OB(O)O + hydrogen atom, [H] | 434
C-H: [CH2][Si](C)(CB(O)OB(O)O)C1(F)CNCC(F)C1(C)OCOC + hydrogen atom, [H] | 440
C-H: [CH2]C1(OCOC)C(F)CNCC1(F)[Si](C)(C)CB(O)OB(O)O + hydrogen atom, [H] | 446
C-F: COCOC1(C)[C]([Si](C)(C)CB(O)OB(O)O)CNCC1F + fluorine atom, [F] | 460
C-B: [CH2][Si](C)(C)C1(F)CNCC(F)C1(C)OCOC + O[B]OB(O)O | 472
C-F: COCOC1(C)[CH]CNCC1(F)[Si](C)(C)CB(O)OB(O)O + fluorine atom, [F] | 482
O-H: COCOC1(C)C(F)CNCC1(F)[Si](C)(C)CB([O])OB(O)O + hydrogen atom, [H] | 499
O-H: COCOC1(C)C(F)CNCC1(F)[Si](C)(C)CB(O)OB([O])O + hydrogen atom, [H] | 504
B-O: COCOC1(C)C(F)CNCC1(F)[Si](C)(C)CB([O])O + O[B]O | 613
B-O: COCOC1(C)C(F)CNCC1(F)[Si](C)(C)C[B]O + [O]B(O)O | 639
B-O: COCOC1(C)C(F)CNCC1(F)[Si](C)(C)CB(O)O[B]O + hydroxyl radical, [OH] | 645
B-O: COCOC1(C)C(F)CNCC1(F)[Si](C)(C)C[B]OB(O)O + hydroxyl radical, [OH] | 650

**O=C(O)CN=C=S**

C-N: [CH2]C(=O)O + [N]=C=S | 279
C-C: O=[C]O + [CH2]N=C=S | 335
C-H: O=C(O)[CH]N=C=S + hydrogen atom, [H] | 350
C-O: O=[C]CN=C=S + hydroxyl radical, [OH] | 453
O-H: [O]C(=O)CN=C=S + hydrogen atom, [H] | 466